**Enthalpies of isomers, calculated (gas phase, 298.15 K)**

C11H12O3 (±1 kJ/mol):

isomer,ΔH relative to the lowest isomer listed (kJ/mol)
CC(=O)Oc1cccc(/C=C/CO)c1,0
CC(=O)Oc1cccc(/C=C\CO)c1,4

C6H10ClN (±0.8 kJ/mol):

isomer,ΔH relative to the lowest isomer listed (kJ/mol)
ClC/C=N/CC1CC1,0
ClC/C=N\CC1CC1,20

C8H13N (±0.8 kJ/mol):

isomer,ΔH relative to the lowest isomer listed (kJ/mol)
C=C/C(=C\CN)C1CC1,0
C=C/C(=C/CN)C1CC1,0

C12H17F3 (±1 kJ/mol):

isomer,ΔH relative to the lowest isomer listed (kJ/mol)
C=C[C@@H]1C[C@@H]2C[C@@H]2CC[C@@H](C(F)(F)F)C1,0
C=C[C@@H]1C[C@@H]2C[C@@H]2CC[C@H](C(F)(F)F)C1,1
C=C[C@@H]1C[C@@H]2C[C@H]2CC[C@H](C(F)(F)F)C1,12
C=C[C@@H]1C[C@H]2C[C@@H]2CC[C@@H](C(F)(F)F)C1,15

C9H8BrNO (±2 kJ/mol):

isomer,ΔH relative to the lowest isomer listed (kJ/mol)
N#Cc1ccc(C[C@@H](O)Br)cc1,0
N#Cc1ccc([C@@H](Br)CO)cc1,14
O=C(CBr)/N=C/c1ccccc1,21
N#C[C@@H](Br)COc1ccccc1,75
O=C[C@@H](Br)/C=C/c1ccncc1,86

C9H12N2O3 (±3 kJ/mol):

isomer,ΔH relative to the lowest isomer listed (kJ/mol)
Nc1ccc([C@@](N)(O)CC(=O)O)cc1,0
CCOc1cc(O)nc(NC(C)=O)c1,24
Nc1ccc(N(CCO)C(=O)O)cc1,38
CC(=O)Oc1cc(CO)cc(CN)n1,93
CO[C@@]1(C#N)NCC[C@H](C=O)[C@H]1C=O,239
N[C@@](O)(CCc1ccccc1)[N+](=O)[O-],310
COc1ccc(CN(C)[N+](=O)[O-])cc1,460